Bond strengths, computed (isolated molecules, 298.15 K, some bonds left out, ±1.8 kJ/mol):

CNC(=O)CS(C)(=O)=O:

| bond | radicals formed | bond dissociation enthalpy (kJ/mol) |
| --- | --- | --- |
| C-S | [CH2]C(=O)NC + C[S](=O)=O | 290.6 |
| C-S | CNC(=O)C[S](=O)=O + methyl radical ([CH3]) | 310.1 |
| C-C | CN[C]=O + [CH2]S(C)(=O)=O | 382.9 |
| C-H | [CH2]NC(=O)CS(C)(=O)=O + hydrogen atom ([H]) | 391.9 |
| C-N | methyl radical ([CH3]) + CS(=O)(=O)CC([NH])=O | 409.3 |
| C-H | CNC(=O)[CH]S(C)(=O)=O + hydrogen atom ([H]) | 418.0 |
| C-N | C[NH] + CS(=O)(=O)C[C]=O | 425.8 |
| C-H | [CH2]S(=O)(=O)CC(=O)NC + hydrogen atom ([H]) | 438.4 |
| N-H | C[N]C(=O)CS(C)(=O)=O + hydrogen atom ([H]) | 455.7 |

CSCN=CCN:

| bond | radicals formed | bond dissociation enthalpy (kJ/mol) |
| --- | --- | --- |
| C-S | C[S] + [CH2]N=CCN | 259.2 |
| C-N | [CH2]SC + [N]=CCN | 283.7 |
| C-S | methyl radical ([CH3]) + NCC=NC[S] | 311.3 |
| C-N | [CH2]C=NCSC + amino radical ([NH2]) | 312.6 |
| C-H | CSCN=C[CH]N + hydrogen atom ([H]) | 314.5 |
| C-H | CS[CH]N=CCN + hydrogen atom ([H]) | 343.1 |
| C-C | [CH]=NCSC + [CH2]N | 352.4 |
| C-H | [CH2]SCN=CCN + hydrogen atom ([H]) | 395.5 |
| C-H | CSCN=[C]CN + hydrogen atom ([H]) | 407.3 |
| N-H | CSCN=CC[NH] + hydrogen atom ([H]) | 419.9 |

OCC1=NOCC1:

| bond | radicals formed | bond dissociation enthalpy (kJ/mol) |
| --- | --- | --- |
| C-H | O[CH]C1=NOCC1 + hydrogen atom ([H]) | 330.4 |
| C-O | hydroxyl radical ([OH]) + [CH2]C1=NOCC1 | 332.4 |
| C-H | OCC1=NOC[CH]1 + hydrogen atom ([H]) | 353.0 |
| C-H | OCC1=NO[CH]C1 + hydrogen atom ([H]) | 391.4 |
| C-C | [CH2]O + [C]1=NOCC1 | 427.5 |
| O-H | [O]CC1=NOCC1 + hydrogen atom ([H]) | 445.0 |

[N-]=[N+]=CC(=O)CCl:

| bond | radicals formed | bond dissociation enthalpy (kJ/mol) |
| --- | --- | --- |
| C-Cl | [CH2]C(=O)C=[N+]=[N-] + chlorine atom ([Cl]) | 324.0 |
| C-C | [N-]=[N+]=C[C]=O + [CH2]Cl | 336.0 |
| C-C | [CH]=[N+]=[N-] + O=[C]CCl | 376.0 |
| C-H | [N-]=[N+]=CC(=O)[CH]Cl + hydrogen atom ([H]) | 381.2 |
| C-H | [N-]=[N+]=[C]C(=O)CCl + hydrogen atom ([H]) | 445.9 |

N#CCC1OC1CCO:

| bond | radicals formed | bond dissociation enthalpy (kJ/mol) |
| --- | --- | --- |
| C-C | [CH2]C1OC1CC#N + [CH2]O | 356.9 |
| C-C | [CH2]C#N + OCCC1[CH]O1 | 369.5 |
| C-H | N#C[CH]C1OC1CCO + hydrogen atom ([H]) | 383.7 |
| C-H | N#CCC1OC1C[CH]O + hydrogen atom ([H]) | 389.7 |
| C-O | [CH2]CC1OC1CC#N + hydroxyl radical ([OH]) | 397.2 |
| C-H | N#CCC1OC1[CH]CO + hydrogen atom ([H]) | 409.5 |
| C-C | N#CCC1[CH]O1 + [CH2]CO | 409.7 |
| C-H | N#CCC1O[C]1CCO + hydrogen atom ([H]) | 429.5 |
| C-H | N#CC[C]1OC1CCO + hydrogen atom ([H]) | 433.7 |
| O-H | N#CCC1OC1CC[O] + hydrogen atom ([H]) | 442.1 |
| C-C | [C]#N + [CH2]C1OC1CCO | 489.0 |

O=C(CCl)NO:

| bond | radicals formed | bond dissociation enthalpy (kJ/mol) |
| --- | --- | --- |
| N-O | [NH]C(=O)CCl + hydroxyl radical ([OH]) | 301.8 |
| C-Cl | [CH2]C(=O)NO + chlorine atom ([Cl]) | 327.7 |
| C-N | O=[C]CCl + [NH]O | 330.0 |
| O-H | [O]NC(=O)CCl + hydrogen atom ([H]) | 338.9 |
| N-H | O=C(CCl)[N]O + hydrogen atom ([H]) | 369.4 |
| C-H | O=C([CH]Cl)NO + hydrogen atom ([H]) | 389.5 |

CSCCC(C)CN:

| bond | radicals formed | bond dissociation enthalpy (kJ/mol) |
| --- | --- | --- |
| C-S | C[S] + [CH2]CC(C)CN | 304.3 |
| C-S | methyl radical ([CH3]) + CC(CN)CC[S] | 305.6 |
| C-C | C[CH]CCSC + [CH2]N | 337.1 |
| C-C | [CH2]SC + [CH2]C(C)CN | 340.1 |
| C-N | [CH2]C(C)CCSC + amino radical ([NH2]) | 358.1 |
| C-C | [CH2]CSC + C[CH]CN | 364.3 |
| C-C | CSCC[CH]CN + methyl radical ([CH3]) | 369.5 |
| C-H | CSCCC(C)[CH]N + hydrogen atom ([H]) | 385.0 |
| C-H | CS[CH]CC(C)CN + hydrogen atom ([H]) | 385.9 |
| C-H | [CH2]SCCC(C)CN + hydrogen atom ([H]) | 388.7 |
| C-H | CSCC[C](C)CN + hydrogen atom ([H]) | 404.1 |
| C-H | CSC[CH]C(C)CN + hydrogen atom ([H]) | 409.6 |
| N-H | CSCCC(C)C[NH] + hydrogen atom ([H]) | 412.2 |
| C-H | [CH2]C(CN)CCSC + hydrogen atom ([H]) | 425.3 |

OCc1cnc[nH]1:

| bond | radicals formed | bond dissociation enthalpy (kJ/mol) |
| --- | --- | --- |
| C-O | hydroxyl radical ([OH]) + [CH2]c1cnc[nH]1 | 337.8 |
| C-H | O[CH]c1cnc[nH]1 + hydrogen atom ([H]) | 353.8 |
| N-H | OCC1=CN=C[N]1 + hydrogen atom ([H]) | 390.4 |
| O-H | [O]Cc1cnc[nH]1 + hydrogen atom ([H]) | 443.5 |
| C-C | [CH2]O + [c]1cnc[nH]1 | 453.3 |
| C-H | OCc1cn[c][nH]1 + hydrogen atom ([H]) | 487.9 |
| C-H | OCc1[c]nc[nH]1 + hydrogen atom ([H]) | 491.2 |